Calculated bond strengths of Fc1cscc1-c1ccccc1 (isolated molecules, 298.15 K, ±2 kJ/mol)

| bond | radicals formed | bond dissociation enthalpy (kJ/mol) |
| --- | --- | --- |
| C-H | Fc1cscc1-c1[c]cccc1 + [H] | 471.0 |
| C-H | Fc1cscc1-c1c[c]ccc1 + [H] | 471.4 |
| C-H | Fc1cscc1-c1cc[c]cc1 + [H] | 472.7 |
| C-H | Fc1cs[c]c1-c1ccccc1 + [H] | 493.0 |
| C-H | Fc1[c]scc1-c1ccccc1 + [H] | 502.3 |
| C-C | Fc1[c]csc1 + [c]1ccccc1 | 510.2 |
| C-F | [F] + [c]1cscc1-c1ccccc1 | 521.4 |